**Computed bond strengths of CSCNC(=O)c1cccc([N+](=O)[O-])c1 (gas phase, 298.15 K, ±0.6 kcal/mol)**

| bond | radicals formed | bond dissociation enthalpy (kcal/mol) |
| --- | --- | --- |
| C-S | [CH3] (methyl radical) + O=C(NC[S])c1cccc([N+](=O)[O-])c1 | 75.3 |
| C-S | C[S] + [CH2]NC(=O)c1cccc([N+](=O)[O-])c1 | 67.1 |
| C-N | [CH2]SC + [NH]C(=O)c1cccc([N+](=O)[O-])c1 | 88.6 |
| C-N | CSC[NH] + O=[C]c1cccc([N+](=O)[O-])c1 | 97.8 |
| C-C | CSCN[C]=O + O=[N+]([O-])c1c[c]ccc1 | 101.4 |
| C-H | [CH2]SCNC(=O)c1cccc([N+](=O)[O-])c1 + [H] (hydrogen atom) | 94.6 |
| C-H | CS[CH]NC(=O)c1cccc([N+](=O)[O-])c1 + [H] (hydrogen atom) | 91.1 |
| N-H | CSC[N]C(=O)c1cccc([N+](=O)[O-])c1 + [H] (hydrogen atom) | 105.6 |
| C-H | CSCNC(=O)c1[c]ccc([N+](=O)[O-])c1 + [H] (hydrogen atom) | 112.2 |
| C-H | CSCNC(=O)c1c[c]cc([N+](=O)[O-])c1 + [H] (hydrogen atom) | 113.7 |
| C-H | CSCNC(=O)c1cc[c]c([N+](=O)[O-])c1 + [H] (hydrogen atom) | 115.8 |
| C-H | CSCNC(=O)c1[c]c([N+](=O)[O-])ccc1 + [H] (hydrogen atom) | 113.6 |
| C-N | CSCNC(=O)c1c[c]ccc1 + O=[N+][O-] | 73.0 |